Computed proton affinities (gas phase, 298.15 K, ±2 kJ/mol)

N#Cc1ccc(C#CCc2ccccc2)cc1

| ion formed | atom | proton affinity (kJ/mol) |
| --- | --- | --- |
| [NH+]#Cc1ccc(C#CCc2ccccc2)cc1 | N | 827 |

N#Cc1ccc(CC#CC(F)F)cc1

| ion formed | atom | proton affinity (kJ/mol) |
| --- | --- | --- |
| [NH+]#Cc1ccc(CC#CC(F)F)cc1 | N | 817 |

NC#CCCCO

| ion formed | atom | proton affinity (kJ/mol) |
| --- | --- | --- |
| [NH3+]C#CCCCO | N | 853 |

NC#CCCl

| ion formed | atom | proton affinity (kJ/mol) |
| --- | --- | --- |
| [NH3+]C#CCCl | N | 793 |

NC#CCc1ccncc1

| ion formed | atom | proton affinity (kJ/mol) |
| --- | --- | --- |
| NC#CCc1cc[nH+]cc1 | N | 957 |
| [NH3+]C#CCc1ccncc1 | N | 816 |

NC(=O)CC#CCC(=O)O

| ion formed | atom | proton affinity (kJ/mol) |
| --- | --- | --- |
| NC(=[OH+])CC#CCC(=O)O | O | 910 |

NCC#CC1CO1

| ion formed | atom | proton affinity (kJ/mol) |
| --- | --- | --- |
| [NH3+]CC#CC1CO1 | N | 894 |
| NCC#CC1C[OH+]1 | O | 801 |

NCC#CCCc1ccccc1

| ion formed | atom | proton affinity (kJ/mol) |
| --- | --- | --- |
| [NH3+]CC#CCCc1ccccc1 | N | 946 |